A distorted molecule: calculated positions (Å) and forces (kcal/mol/Å, ±0.2); atoms in the order of the SMILES, hydrogens last

C[C@H](CN)CCCl:

Energy above the relaxed shape: 8.9 kcal/mol

C1: at (0.844, -0.465, -1.642); force (42.5, -44.5, -48.3)
C2: at (-0.068, 0.197, -0.682); force (-45.8, -9.4, -19.1)
C3: at (0.649, 1.119, 0.215); force (1.3, 39.0, 46.6)
N4: at (1.509, 0.424, 1.213); force (-27.1, -16.7, -38.5)
C5: at (-0.867, -0.862, 0.053); force (8.9, -45.4, 14.4)
C6: at (-1.789, -0.398, 1.165); force (-8.2, -16.9, -24.4)
Cl7: at (-3.008, 0.720, 0.498); force (-6.4, 5.2, 1.8)
H8: at (1.414, 0.268, -2.259); force (-8.8, -7.6, 10.3)
H9: at (0.323, -1.147, -2.415); force (12.8, 23.4, 31.0)
H10: at (1.641, -1.130, -1.149); force (-27.2, 20.2, -11.1)
H11: at (-0.839, 0.747, -1.288); force (19.0, 0.1, 13.3)
H12: at (1.189, 1.880, -0.360); force (2.5, -3.8, -2.7)
H13: at (-0.075, 1.699, 0.819); force (2.7, -5.2, -8.0)
H14: at (2.271, 0.072, 0.677); force (17.8, -12.5, -1.3)
H15: at (1.897, 1.066, 1.844); force (10.4, 25.2, 21.0)
H16: at (-1.438, -1.477, -0.680); force (6.0, 12.2, 9.3)
H17: at (-0.152, -1.595, 0.543); force (-14.7, 18.5, -10.8)
H18: at (-2.338, -1.242, 1.597); force (4.7, 6.8, -1.9)
H19: at (-1.248, 0.121, 1.910); force (9.4, 11.3, 18.2)